**Bond dissociation enthalpies of O=C(c1ccccc1F)C1CC2CCCC2N1, computed (isolated molecules, 298.15 K, machine-learned potential, ±3 kJ/mol)**

bond: radicals formed; bond dissociation enthalpy (kJ/mol)
C-C: O=[C]C1CC2CCCC2N1 + Fc1[c]cccc1; 409.0
C-F: O=C(c1[c]cccc1)C1CC2CCCC2N1 + [F]; 521.2
C-C: O=[C]c1ccccc1F + [CH]1CC2CCCC2N1; 327.7
C-H: O=C(c1[c]cccc1F)C1CC2CCCC2N1 + [H]; 482.8
C-H: O=C(c1c[c]ccc1F)C1CC2CCCC2N1 + [H]; 481.6
C-H: O=C(c1cc[c]cc1F)C1CC2CCCC2N1 + [H]; 479.4
C-H: O=C(c1ccc[c]c1F)C1CC2CCCC2N1 + [H]; 487.8
C-H: O=C([C]1CC2CCCC2N1)c1ccccc1F + [H]; 307.2
C-H: O=C(c1ccccc1F)C1[CH]C2CCCC2N1 + [H]; 410.1
C-H: O=C(c1ccccc1F)C1C[C]2CCCC2N1 + [H]; 418.1
C-H: O=C(c1ccccc1F)C1CC2[CH]CCC2N1 + [H]; 407.4
C-H: O=C(c1ccccc1F)C1CC2C[CH]CC2N1 + [H]; 421.2
C-H: O=C(c1ccccc1F)C1CC2CC[CH]C2N1 + [H]; 416.5
C-H: O=C(c1ccccc1F)C1CC2CCC[C]2N1 + [H]; 395.0
N-H: O=C(c1ccccc1F)C1CC2CCCC2[N]1 + [H]; 400.5